Computed vibrations (isolated molecules, harmonic):

CSc1cnnc([Si](C)(C)C[N+](=O)[O-])c1CC(O)(O)NN, C10H19N5O4SSi

Frequencies (harmonic, cm-1): 17, 34, 47, 63, 69, 90, 95, 101, 107, 129, 138, 152, 154, 165, 169, 180, 204, 210, 226, 236, 241, 270, 299, 320, 338, 348, 365, 383, 397, 418, 472, 492, 494, 515, 544, 557, 569, 604, 620, 674, 689, 702, 720, 723, 738, 763, 773, 783, 795, 821, 842, 856, 866, 874, 890, 936, 948, 953, 979, 993, 997, 1027, 1053, 1113, 1149, 1158, 1179, 1204, 1215, 1227, 1230, 1258, 1288, 1296, 1320, 1326, 1333, 1357, 1369, 1410, 1413, 1418, 1448, 1458, 1463, 1467, 1473, 1477, 1483, 1489, 1492, 1555, 1564, 1596, 1673, 3030, 3031, 3050, 3084, 3087, 3101, 3108, 3135, 3144, 3146, 3154, 3157, 3164, 3189, 3457, 3485, 3586, 3693, 3783
Zero-point energy: 8.475 eV
Entropy at 298.15 K (vibrations below 60 cm^-1 counted as 60): 680.9 J/(mol K)
Rotational constants (GHz): 0.361, 0.224, 0.179

O=C(COC(F)(F)F)N[C@H]1Nc2[nH]nnc2O1, C6H6F3N5O3

Frequencies (harmonic, cm-1): 10, 17, 25, 52, 75, 92, 132, 183, 206, 223, 281, 351, 397, 436, 441, 478, 512, 522, 559, 603, 626, 642, 643, 667, 689, 712, 725, 742, 776, 854, 911, 926, 977, 998, 1023, 1035, 1050, 1106, 1162, 1168, 1205, 1209, 1254, 1273, 1285, 1312, 1358, 1365, 1384, 1410, 1416, 1461, 1498, 1560, 1570, 1664, 1773, 3083, 3143, 3167, 3529, 3629, 3681
Zero-point energy: 4.169 eV
Entropy at 298.15 K (vibrations below 60 cm^-1 counted as 60): 515.4 J/(mol K)
Rotational constants (GHz): 0.827, 0.221, 0.194

CC[C@H]1CCN(C(C)(C)C)C(=O)C1, C11H21NO

Frequencies (harmonic, cm-1): 46, 51, 98, 121, 158, 174, 197, 234, 246, 263, 270, 276, 331, 368, 383, 399, 418, 439, 456, 472, 487, 533, 613, 668, 684, 782, 825, 849, 913, 938, 942, 944, 954, 964, 1001, 1021, 1045, 1059, 1060, 1084, 1123, 1147, 1181, 1191, 1199, 1251, 1262, 1266, 1278, 1287, 1309, 1326, 1330, 1358, 1384, 1395, 1396, 1400, 1418, 1420, 1427, 1460, 1475, 1478, 1489, 1497, 1499, 1504, 1504, 1509, 1516, 1519, 1532, 1538, 1708, 2987, 2994, 3017, 3022, 3028, 3033, 3038, 3039, 3043, 3058, 3079, 3102, 3106, 3112, 3118, 3120, 3124, 3125, 3130, 3155, 3179
Zero-point energy: 8.428 eV
Entropy at 298.15 K (vibrations below 60 cm^-1 counted as 60): 487.0 J/(mol K)
Rotational constants (GHz): 1.645, 0.455, 0.397

CC(C)(C)[C@H]1CCC[C@H]2C[C@H](OC(=O)NNc3cc[nH]c3)[C@@H]2C1, C18H29N3O2

Frequencies (harmonic, cm-1): 10, 34, 37, 49, 62, 71, 78, 84, 138, 144, 187, 206, 218, 236, 242, 249, 255, 267, 294, 304, 320, 335, 341, 360, 376, 391, 404, 427, 431, 448, 476, 491, 505, 529, 580, 615, 629, 643, 658, 686, 706, 712, 755, 757, 783, 795, 814, 829, 844, 855, 881, 888, 901, 918, 926, 945, 948, 951, 958, 978, 989, 996, 1011, 1033, 1040, 1049, 1067, 1079, 1080, 1081, 1097, 1125, 1144, 1155, 1164, 1168, 1197, 1217, 1219, 1232, 1237, 1254, 1261, 1272, 1278, 1282, 1287, 1296, 1310, 1315, 1328, 1338, 1356, 1360, 1378, 1383, 1390, 1401, 1402, 1405, 1416, 1420, 1421, 1429, 1452, 1480, 1482, 1488, 1489, 1490, 1491, 1495, 1499, 1510, 1512, 1512, 1519, 1524, 1544, 1640, 1788, 2987, 3006, 3014, 3022, 3022, 3025, 3027, 3030, 3034, 3042, 3057, 3063, 3067, 3085, 3090, 3094, 3097, 3100, 3109, 3112, 3113, 3127, 3131, 3248, 3274, 3283, 3531, 3647, 3703
Zero-point energy: 12.483 eV
Entropy at 298.15 K (vibrations below 60 cm^-1 counted as 60): 654.3 J/(mol K)
Rotational constants (GHz): 0.305, 0.220, 0.144

OB(OC(F)(F)F)c1ncsn1, C3H2BF3N2O2S

Frequencies (harmonic, cm-1): 33, 65, 94, 102, 155, 164, 297, 343, 443, 478, 494, 508, 582, 638, 647, 682, 698, 704, 756, 814, 855, 873, 887, 949, 1093, 1176, 1241, 1256, 1278, 1307, 1340, 1434, 1450, 1504, 3236, 3795
Zero-point energy: 2.007 eV
Entropy at 298.15 K (vibrations below 60 cm^-1 counted as 60): 430.1 J/(mol K)
Rotational constants (GHz): 1.525, 0.551, 0.436